Calculated enthalpies of homolysis (isolated molecules, 298.15 K, ±0.5 kcal/mol)

NC(=O)c1cnccc1Cl

bond	radicals formed	enthalpy of homolysis (kcal/mol)
C-Cl	NC(=O)c1[c]ccnc1 + chlorine atom, [Cl]	92.1
C-N	amino radical, [NH2] + O=[C]c1cnccc1Cl	98.1
C-C	N[C]=O + Clc1[c]cncc1	99.6
C-H	NC(=O)c1[c]nccc1Cl + hydrogen atom, [H]	107.3
C-H	NC(=O)c1cn[c]cc1Cl + hydrogen atom, [H]	108.1
N-H	[NH]C(=O)c1cnccc1Cl + hydrogen atom, [H]	111.9
C-H	NC(=O)c1cnc[c]c1Cl + hydrogen atom, [H]	114.8

NC(=O)c1cnccc1N

bond	radicals formed	enthalpy of homolysis (kcal/mol)
N-H	[NH]c1ccncc1C(N)=O + hydrogen atom, [H]	98.0
C-N	amino radical, [NH2] + Nc1ccncc1[C]=O	98.2
C-H	NC(=O)c1[c]nccc1N + hydrogen atom, [H]	103.3
C-C	N[C]=O + Nc1[c]cncc1	105.6
C-H	NC(=O)c1cn[c]cc1N + hydrogen atom, [H]	107.9
C-N	NC(=O)c1[c]ccnc1 + amino radical, [NH2]	109.3
N-H	[NH]C(=O)c1cnccc1N + hydrogen atom, [H]	110.8
C-H	NC(=O)c1cnc[c]c1N + hydrogen atom, [H]	113.9

NC(=O)c1cnccc1S

bond	radicals formed	enthalpy of homolysis (kcal/mol)
S-H	NC(=O)c1cnccc1[S] + hydrogen atom, [H]	84.3
C-S	NC(=O)c1[c]ccnc1 + sulfanyl radical, [SH]	87.3
C-N	amino radical, [NH2] + O=[C]c1cnccc1S	98.4
C-C	N[C]=O + Sc1[c]cncc1	101.5
C-H	NC(=O)c1[c]nccc1S + hydrogen atom, [H]	103.5
C-H	NC(=O)c1cn[c]cc1S + hydrogen atom, [H]	108.1
N-H	[NH]C(=O)c1cnccc1S + hydrogen atom, [H]	111.5
C-H	NC(=O)c1cnc[c]c1S + hydrogen atom, [H]	114.0

NCc1ccncc1-c1ccccc1

bond	radicals formed	enthalpy of homolysis (kcal/mol)
C-N	amino radical, [NH2] + [CH2]c1ccncc1-c1ccccc1	73.7
C-H	N[CH]c1ccncc1-c1ccccc1 + hydrogen atom, [H]	79.0
C-C	[CH2]N + [c]1ccncc1-c1ccccc1	94.1
N-H	[NH]Cc1ccncc1-c1ccccc1 + hydrogen atom, [H]	100.0
C-H	NCc1ccn[c]c1-c1ccccc1 + hydrogen atom, [H]	107.2
C-H	NCc1c[c]ncc1-c1ccccc1 + hydrogen atom, [H]	107.3
C-H	NCc1ccncc1-c1[c]cccc1 + hydrogen atom, [H]	112.2
C-H	NCc1[c]cncc1-c1ccccc1 + hydrogen atom, [H]	112.6
C-H	NCc1ccncc1-c1c[c]ccc1 + hydrogen atom, [H]	112.8
C-H	NCc1ccncc1-c1cc[c]cc1 + hydrogen atom, [H]	113.1
C-C	NCc1[c]cncc1 + phenyl radical, [c]1ccccc1	117.1

NCc1ccncc1C1CC1

bond	radicals formed	enthalpy of homolysis (kcal/mol)
C-N	amino radical, [NH2] + [CH2]c1ccncc1C1CC1	73.7
C-H	N[CH]c1ccncc1C1CC1 + hydrogen atom, [H]	78.8
C-C	[CH2]N + [c]1ccncc1C1CC1	93.6
C-H	NCc1ccncc1[C]1CC1 + hydrogen atom, [H]	97.0
N-H	[NH]Cc1ccncc1C1CC1 + hydrogen atom, [H]	99.6
C-H	NCc1ccn[c]c1C1CC1 + hydrogen atom, [H]	106.2
C-H	NCc1c[c]ncc1C1CC1 + hydrogen atom, [H]	107.2
C-H	NCc1ccncc1C1[CH]C1 + hydrogen atom, [H]	108.7
C-C	NCc1[c]cncc1 + [CH]1CC1	112.1
C-H	NCc1[c]cncc1C1CC1 + hydrogen atom, [H]	112.7

NCc1ccncc1CN

bond	radicals formed	enthalpy of homolysis (kcal/mol)
C-N	[CH2]c1cnccc1CN + amino radical, [NH2]	73.6
C-N	amino radical, [NH2] + [CH2]c1ccncc1CN	74.1
C-H	N[CH]c1ccncc1CN + hydrogen atom, [H]	76.5
C-H	N[CH]c1cnccc1CN + hydrogen atom, [H]	77.9
C-C	[CH2]N + NCc1[c]ccnc1	95.0
C-C	NCc1[c]cncc1 + [CH2]N	95.6
N-H	[NH]Cc1ccncc1CN + hydrogen atom, [H]	99.9
N-H	[NH]Cc1cnccc1CN + hydrogen atom, [H]	100.0
C-H	NCc1[c]nccc1CN + hydrogen atom, [H]	106.4
C-H	NCc1c[c]ncc1CN + hydrogen atom, [H]	106.7
C-H	NCc1[c]cncc1CN + hydrogen atom, [H]	112.8